Calculated isomers (gas phase, 298.15 K)

**C9H10N2S (±0.01 eV)**

isomer	relative enthalpy (eV)
C/N=C(\CCC#N)c1cccs1	0.000
C/N=C(/CCC#N)c1cccs1	0.006

**C13H25ClFNO (±0.012 eV)**

isomer	relative enthalpy (eV)
C[C@H](CCl)[C@@H]1CCNC[C@@]1(CCO)[C@H](C)CF	0.000
C[C@H](CCl)[C@H]1CCNC[C@]1(CCO)[C@H](C)CF	0.076
C[C@H](CCl)[C@H]1CCNC[C@@]1(CCO)[C@H](C)CF	0.179
C[C@H](CCl)[C@@H]1CCNC[C@]1(CCO)[C@H](C)CF	0.225

**C4H10S (±0.011 eV)**

isomer	relative enthalpy (eV)
CCCCS	0.000
CCCSC	0.078

**C10H9N3O2S (±0.03 eV)**

isomer	relative enthalpy (eV)
O=S(=O)(Nc1ccncn1)c1ccccc1	0.000
O=S(=O)(Nc1cccnc1)c1ccccn1	0.402
CS(=O)(=O)c1nccc(-c2ccncc2)n1	0.518
O=S(=O)(Nc1ccnnc1)c1ccccc1	1.219
O/N=C/c1ccccc1COc1ncsn1	1.595
CSc1cc([N+](=O)[O-])c2cccnc2c1N	1.935

**C12H17N3O (±0.011 eV)**

isomer	relative enthalpy (eV)
c1cnc2c(n1)C[C@H]1CCNCC[C@H]1CO2	0.000
c1cnc2c(n1)C[C@H]1CCNCC[C@@H]1CO2	0.021

**C11H12O2 (±0.01 eV)**

isomer	relative enthalpy (eV)
CC(=O)/C=C(\O)c1ccc(C)cc1	0.000
CC(=O)/C=C(/O)c1ccc(C)cc1	0.586

**C3H7O6PS (±0.02 eV)**

isomer	relative enthalpy (eV)
C[S@](=O)CC(=O)OP(=O)(O)O	0.000
CS(=O)(=O)/C=C\OP(=O)(O)O	0.699

**C7H10N2O (±0.009 eV)**

isomer	relative enthalpy (eV)
C#CC/C(=N\C)NC(C)=O	0.000
C#CC/C(=N/C)NC(C)=O	0.003